## Calculated bond strengths (gas phase, 298.15 K, ±0.6 kcal/mol)

### O=[N+]([O-])c1cnc(Cc2ccccc2)cn1

| bond | radicals formed | bond dissociation enthalpy (kcal/mol) |
| --- | --- | --- |
| C-N | O=[N+][O-] + [c]1cnc(Cc2ccccc2)cn1 | 65.0 |
| C-H | O=[N+]([O-])c1cnc([CH]c2ccccc2)cn1 + [H] | 80.7 |
| C-C | O=[N+]([O-])c1cn[c]cn1 + [CH2]c1ccccc1 | 89.8 |
| C-C | [CH2]c1cnc([N+](=O)[O-])cn1 + [c]1ccccc1 | 91.3 |
| C-H | O=[N+]([O-])c1cnc(Cc2ccccc2)[c]n1 + [H] | 108.5 |
| C-H | O=[N+]([O-])c1[c]nc(Cc2ccccc2)cn1 + [H] | 109.3 |
| C-H | O=[N+]([O-])c1cnc(Cc2[c]cccc2)cn1 + [H] | 112.6 |
| C-H | O=[N+]([O-])c1cnc(Cc2c[c]ccc2)cn1 + [H] | 112.8 |
| C-H | O=[N+]([O-])c1cnc(Cc2cc[c]cc2)cn1 + [H] | 113.1 |

### CC(=O)CNC(=O)C(C)N

| bond | radicals formed | bond dissociation enthalpy (kcal/mol) |
| --- | --- | --- |
| C-C | CC(=O)CNC(=O)[CH]N + [CH3] | 73.4 |
| C-C | C[C]=O + [CH2]NC(=O)C(C)N | 77.3 |
| C-H | CC(=O)[CH]NC(=O)C(C)N + [H] | 81.3 |
| C-N | C[CH]C(=O)NCC(C)=O + [NH2] | 81.5 |
| C-H | C[C](N)C(=O)NCC(C)=O + [H] | 81.9 |
| C-C | CC(=O)CN[C]=O + C[CH]N | 82.7 |
| C-C | [CH3] + CC(N)C(=O)NC[C]=O | 86.0 |
| C-N | [CH2]C(C)=O + CC(N)C([NH])=O | 93.0 |
| C-H | [CH2]C(=O)CNC(=O)C(C)N + [H] | 96.6 |
| C-N | CC(=O)C[NH] + CC(N)[C]=O | 98.4 |
| N-H | CC(=O)CNC(=O)C(C)[NH] + [H] | 100.6 |
| C-H | [CH2]C(N)C(=O)NCC(C)=O + [H] | 102.1 |
| N-H | CC(=O)C[N]C(=O)C(C)N + [H] | 111.8 |